# Acidities of CC(=O)c1cccc2cc(C(C)(C)C)[nH]c12, calculated (isolated molecules, 298.15 K, from a machine-learned potential, ±0.6 kcal/mol)

ion formed: atom, deprotonation enthalpy (kcal/mol)
- CC(=O)c1cccc2cc(C(C)(C)C)[n-]c12: N, 344.8
- [CH2-]C(=O)c1cccc2cc(C(C)(C)C)[nH]c12: C, 357.8